## Calculated reaction energies (gas phase, 298.15 K, machine-learned potential, ±2 kJ/mol)

reaction	type	ΔH (kJ/mol)	Gibbs energy of reaction (kJ/mol)
CN1CCCS1 + chlorine, ClCl ⇌ CN1CC(Cl)CS1 + hydrogen chloride, Cl	chlorination of a saturated carbon	-122.6	-119.1